## Calculated bonds broken and formed (gas phase, 298.15 K, bond dissociation enthalpies in kJ/mol, ±3 kJ/mol)

O=CCNC(=O)c1cccc(C2CC2)c1 + O → O=CCNC(=O)c1cccc(O)c1 + C1CC1: ΔH 46.3 kJ/mol
  broken: C-C in O=CCNC(=O)c1cccc(C2CC2)c1 473.6, O-H in O 496.4
  formed: C-O in O=CCNC(=O)c1cccc(O)c1 469.0, C-H in C1CC1 454.7